Bond dissociation enthalpy by substituent, calculated (isolated molecules, 298.15 K, ±0.5 kcal/mol):

substituent,molecule,product,bond dissociation enthalpy (kcal/mol)
isopropyl,CNCC(C)C,C[N]CC(C)C + [H],93.4
amino,CNCN,C[N]CN + [H],93.6
carbamoyl,CNCC(N)=O,C[N]CC(N)=O + [H],93.8
H,CNC,C[N]C + [H],93.8
methyl,CCNC,CC[N]C + [H],93.9
hydroxymethyl,CNCCO,C[N]CCO + [H],94.1
cyclopropyl,CNCC1CC1,C[N]CC1CC1 + [H],94.2
carboxy,CNCC(=O)O,C[N]CC(=O)O + [H],94.7
acetamido,CNCNC(C)=O,C[N]CNC(C)=O + [H],94.9
methylthio,CNCSC,C[N]CSC + [H],95.1
acetyl,CNCC(C)=O,C[N]CC(C)=O + [H],95.1
formyl,CNCC=O,C[N]CC=O + [H],95.1
trifluoromethyl,CNCC(F)(F)F,C[N]CC(F)(F)F + [H],95.3
methylsulfonyl,CNCS(C)(=O)=O,C[N]CS(C)(=O)=O + [H],95.4
hydroxy,CNCO,C[N]CO + [H],95.6
ethynyl,C#CCNC,C#CC[N]C + [H],96.1
methoxy,CNCOC,C[N]COC + [H],96.2
acetoxy,CNCOC(C)=O,C[N]COC(C)=O + [H],98.8
fluoro,CNCF,C[N]CF + [H],99.1
chloro,CNCCl,C[N]CCl + [H],99.3

substituent,molecule,product,bond dissociation enthalpy (kcal/mol)
isopropyl,COC(CC(C)C)(OC)C(C)C,[CH2]OC(CC(C)C)(OC)C(C)C + [H],95.9
H,COC(C)(OC)C(C)C,[CH2]OC(C)(OC)C(C)C + [H],95.9
acetoxy,COC(COC(C)=O)(OC)C(C)C,[CH2]OC(COC(C)=O)(OC)C(C)C + [H],96.1
nitro,COC(C[N+](=O)[O-])(OC)C(C)C,[CH2]OC(C[N+](=O)[O-])(OC)C(C)C + [H],96.6
carboxy,COC(CC(=O)O)(OC)C(C)C,[CH2]OC(CC(=O)O)(OC)C(C)C + [H],96.7
phenoxy,COC(COc1ccccc1)(OC)C(C)C,[CH2]OC(COc1ccccc1)(OC)C(C)C + [H],97.2
acetamido,COC(CNC(C)=O)(OC)C(C)C,[CH2]OC(CNC(C)=O)(OC)C(C)C + [H],97.2
2-furyl,COC(Cc1ccco1)(OC)C(C)C,[CH2]OC(Cc1ccco1)(OC)C(C)C + [H],97.4